# Vibrations, calculated (isolated molecules, harmonic)

## C=C/C(=N/O)c1ccccc1, C9H9NO

Harmonic vibrations (cm^-1): 44, 95, 130, 176, 206, 279, 314, 406, 422, 430, 480, 524, 568, 626, 637, 710, 735, 753, 789, 862, 936, 944, 990, 992, 1007, 1013, 1020, 1022, 1050, 1099, 1142, 1174, 1200, 1306, 1313, 1343, 1357, 1380, 1457, 1481, 1532, 1627, 1644, 1660, 1674, 3157, 3181, 3184, 3187, 3195, 3203, 3210, 3251, 3837
Zero-point energy: 418.4 kJ/mol
Entropy at 298.15 K (vibrations below 60 cm^-1 counted as 60): 405.8 J/(mol K)
Rotational constants (GHz): 1.666, 0.926, 0.702

## C=C/C(=N\O)c1ccccc1, C9H9NO

Harmonic vibrations (cm^-1): 52, 104, 132, 152, 234, 299, 335, 380, 414, 415, 466, 492, 564, 626, 664, 710, 738, 769, 793, 863, 938, 942, 964, 993, 1008, 1016, 1024, 1030, 1050, 1100, 1141, 1174, 1199, 1309, 1320, 1333, 1354, 1414, 1452, 1479, 1536, 1619, 1638, 1653, 1674, 3155, 3182, 3189, 3198, 3206, 3211, 3211, 3249, 3847
Zero-point energy: 418.8 kJ/mol
Entropy at 298.15 K (vibrations below 60 cm^-1 counted as 60): 405.6 J/(mol K)
Rotational constants (GHz): 2.104, 0.763, 0.613

## Cc1ccc(CN(C=O)CF)cc1, C10H12FNO

Harmonic vibrations (cm^-1): 15, 22, 39, 57, 89, 146, 179, 220, 311, 324, 334, 390, 414, 420, 469, 489, 594, 650, 705, 721, 772, 819, 857, 861, 903, 964, 974, 993, 1011, 1020, 1030, 1042, 1065, 1075, 1130, 1203, 1206, 1235, 1247, 1279, 1316, 1335, 1354, 1388, 1418, 1431, 1433, 1445, 1470, 1493, 1497, 1502, 1523, 1556, 1625, 1666, 1762, 2995, 3040, 3072, 3077, 3108, 3129, 3136, 3141, 3165, 3170, 3182, 3186
Zero-point energy: 537.6 kJ/mol
Entropy at 298.15 K (vibrations below 60 cm^-1 counted as 60): 474.2 J/(mol K)
Rotational constants (GHz): 1.483, 0.433, 0.364

## C#CN1CCN(Br)CC1, C6H9BrN2

Harmonic vibrations (cm^-1): 65, 129, 170, 243, 246, 268, 308, 423, 433, 472, 493, 539, 568, 667, 696, 778, 862, 893, 957, 1025, 1057, 1087, 1138, 1153, 1184, 1216, 1226, 1296, 1306, 1344, 1358, 1386, 1397, 1420, 1490, 1494, 1501, 1510, 2190, 2997, 2998, 3006, 3007, 3114, 3115, 3115, 3116, 3473
Zero-point energy: 382.4 kJ/mol
Entropy at 298.15 K (vibrations below 60 cm^-1 counted as 60): 394.0 J/(mol K)
Rotational constants (GHz): 4.771, 0.479, 0.445

## CC(=O)NCOC(=O)CS(C)(=O)=O, C6H11NO5S

Harmonic vibrations (cm^-1): 57, 58, 84, 99, 102, 109, 128, 186, 204, 219, 248, 293, 337, 356, 384, 424, 460, 493, 518, 565, 603, 637, 675, 733, 747, 819, 842, 878, 931, 980, 993, 1005, 1006, 1066, 1122, 1133, 1170, 1182, 1254, 1270, 1310, 1335, 1365, 1379, 1404, 1434, 1444, 1459, 1465, 1482, 1487, 1495, 1539, 1764, 1804, 3055, 3059, 3095, 3126, 3134, 3163, 3169, 3170, 3182, 3201, 3631
Zero-point energy: 487.6 kJ/mol
Entropy at 298.15 K (vibrations below 60 cm^-1 counted as 60): 497.3 J/(mol K)
Rotational constants (GHz): 1.026, 0.589, 0.478

## C#CCCC(=O)O/N=C/CF, C7H8FNO2

Harmonic vibrations (cm^-1): 27, 40, 53, 68, 92, 119, 148, 222, 269, 296, 332, 359, 480, 510, 558, 574, 648, 656, 734, 785, 904, 929, 956, 979, 1032, 1044, 1073, 1082, 1132, 1175, 1196, 1269, 1311, 1319, 1334, 1410, 1420, 1470, 1487, 1510, 1696, 1848, 2180, 3064, 3069, 3073, 3101, 3121, 3138, 3148, 3466
Zero-point energy: 370.3 kJ/mol
Entropy at 298.15 K (vibrations below 60 cm^-1 counted as 60): 464.8 J/(mol K)
Rotational constants (GHz): 4.836, 0.313, 0.299